## Enthalpies of homolysis, calculated (gas phase, 298.15 K, some bonds left out, machine-learned potential, ±0.02 eV)

### CNC1CCCNCN1

| bond | radicals formed | enthalpy of homolysis (eV) |
| --- | --- | --- |
| C-N | C[NH] + [CH]1CCCNCN1 | 3.353 |
| C-N | [CH3] + [NH]C1CCCNCN1 | 3.609 |
| C-H | CN[C]1CCCNCN1 + [H] | 3.936 |
| C-H | CNC1CCCN[CH]N1 + [H] | 3.960 |
| C-H | CNC1CC[CH]NCN1 + [H] | 3.976 |
| C-H | [CH2]NC1CCCNCN1 + [H] | 4.043 |
| N-H | CNC1CCC[N]CN1 + [H] | 4.081 |
| N-H | CNC1CCCNC[N]1 + [H] | 4.093 |
| N-H | C[N]C1CCCNCN1 + [H] | 4.173 |
| C-H | CNC1[CH]CCNCN1 + [H] | 4.242 |
| C-H | CNC1C[CH]CNCN1 + [H] | 4.258 |

### CNC1CCCOC1O

| bond | radicals formed | enthalpy of homolysis (eV) |
| --- | --- | --- |
| C-N | [CH3] + [NH]C1CCCOC1O | 3.584 |
| C-N | C[NH] + OC1[CH]CCCO1 | 3.701 |
| C-H | [CH2]NC1CCCOC1O + [H] | 3.997 |
| C-H | CN[C]1CCCOC1O + [H] | 4.041 |
| C-H | CNC1CCCO[C]1O + [H] | 4.099 |
| N-H | C[N]C1CCCOC1O + [H] | 4.164 |
| C-H | CNC1CC[CH]OC1O + [H] | 4.177 |
| C-H | CNC1[CH]CCOC1O + [H] | 4.295 |
| C-H | CNC1C[CH]COC1O + [H] | 4.322 |
| C-O | CNC1[CH]OCCC1 + [OH] | 4.375 |

### CNC1CCCS1

| bond | radicals formed | enthalpy of homolysis (eV) |
| --- | --- | --- |
| C-N | C[NH] + [CH]1CCCS1 | 3.344 |
| C-N | [CH3] + [NH]C1CCCS1 | 3.510 |
| C-H | CN[C]1CCCS1 + [H] | 3.936 |
| C-H | CNC1CC[CH]S1 + [H] | 3.970 |
| C-H | [CH2]NC1CCCS1 + [H] | 4.053 |
| N-H | C[N]C1CCCS1 + [H] | 4.066 |
| C-H | CNC1C[CH]CS1 + [H] | 4.246 |
| C-H | CNC1[CH]CCS1 + [H] | 4.293 |

### CNC1CCCSC1

| bond | radicals formed | enthalpy of homolysis (eV) |
| --- | --- | --- |
| C-N | [CH3] + [NH]C1CCCSC1 | 3.539 |
| C-N | C[NH] + [CH]1CCCSC1 | 3.561 |
| C-H | CN[C]1CCCSC1 + [H] | 3.962 |
| C-H | [CH2]NC1CCCSC1 + [H] | 3.981 |
| C-H | CNC1CC[CH]SC1 + [H] | 4.052 |
| C-H | CNC1[CH]SCCC1 + [H] | 4.072 |
| N-H | C[N]C1CCCSC1 + [H] | 4.096 |
| C-H | CNC1C[CH]CSC1 + [H] | 4.253 |
| C-H | CNC1[CH]CCSC1 + [H] | 4.326 |

### CNC1CCNC1

| bond | radicals formed | enthalpy of homolysis (eV) |
| --- | --- | --- |
| C-N | [CH3] + [NH]C1CCNC1 | 3.534 |
| C-N | C[NH] + [CH]1CCNC1 | 3.552 |
| C-H | CN[C]1CCNC1 + [H] | 3.991 |
| C-H | CNC1[CH]NCC1 + [H] | 4.003 |
| C-H | CNC1C[CH]NC1 + [H] | 4.003 |
| N-H | CNC1CC[N]C1 + [H] | 4.035 |
| C-H | [CH2]NC1CCNC1 + [H] | 4.043 |
| N-H | C[N]C1CCNC1 + [H] | 4.136 |
| C-H | CNC1[CH]CNC1 + [H] | 4.266 |

### CNC1CCNCC1

| bond | radicals formed | enthalpy of homolysis (eV) |
| --- | --- | --- |
| C-N | [CH3] + [NH]C1CCNCC1 | 3.539 |
| C-N | C[NH] + [CH]1CCNCC1 | 3.593 |
| C-H | CN[C]1CCNCC1 + [H] | 3.957 |
| C-H | CNC1C[CH]NCC1 + [H] | 3.980 |
| C-H | [CH2]NC1CCNCC1 + [H] | 4.005 |
| N-H | C[N]C1CCNCC1 + [H] | 4.107 |
| N-H | CNC1CC[N]CC1 + [H] | 4.135 |
| C-H | CNC1[CH]CNCC1 + [H] | 4.390 |

### CNC1CCSC(F)C1

| bond | radicals formed | enthalpy of homolysis (eV) |
| --- | --- | --- |
| C-N | [CH3] + [NH]C1CCSC(F)C1 | 3.538 |
| C-N | C[NH] + FC1C[CH]CCS1 | 3.601 |
| C-H | CN[C]1CCSC(F)C1 + [H] | 3.973 |
| C-H | [CH2]NC1CCSC(F)C1 + [H] | 3.991 |
| C-H | CNC1C[CH]SC(F)C1 + [H] | 4.088 |
| C-H | CNC1CCS[C](F)C1 + [H] | 4.172 |
| C-H | CNC1[CH]CSC(F)C1 + [H] | 4.281 |
| C-H | CNC1[CH]C(F)SCC1 + [H] | 4.302 |
| C-F | CNC1C[CH]SCC1 + [F] | 4.664 |

### CNC1CCSCC1C

| bond | radicals formed | enthalpy of homolysis (eV) |
| --- | --- | --- |
| C-N | [CH3] + CC1CSCCC1[NH] | 3.515 |
| C-N | C[NH] + CC1[CH]CCSC1 | 3.538 |
| C-C | CNC1[CH]CSCC1 + [CH3] | 3.771 |
| C-H | CN[C]1CCSCC1C + [H] | 3.943 |
| C-H | [CH2]NC1CCSCC1C + [H] | 3.956 |
| C-H | CNC1C[CH]SCC1C + [H] | 4.034 |
| C-H | CNC1CCS[CH]C1C + [H] | 4.038 |
| N-H | C[N]C1CCSCC1C + [H] | 4.044 |
| C-H | CNC1CCSC[C]1C + [H] | 4.112 |
| C-H | CNC1[CH]CSCC1C + [H] | 4.232 |
| C-H | [CH2]C1CSCCC1NC + [H] | 4.390 |